Effects of one substituent, calculated (isolated molecules, 298.15 K, ±0.5 kcal/mol):

**Bond dissociation enthalpy**

{"substituent": "acetamido", "molecule": "COC(=S)CNC(C)=O", "product": "[CH3] + CC(=O)NCC([O])=S", "bond_dissociation_enthalpy_kcal_per_mol": 63.6}
{"substituent": "dihydroxyboryl", "molecule": "COC(=S)CB(O)O", "product": "[CH3] + [O]C(=S)CB(O)O", "bond_dissociation_enthalpy_kcal_per_mol": 62.4}
{"substituent": "chloromethyl", "molecule": "COC(=S)CCCl", "product": "[CH3] + [O]C(=S)CCCl", "bond_dissociation_enthalpy_kcal_per_mol": 63.6}
{"substituent": "dimethylamino", "molecule": "COC(=S)CN(C)C", "product": "[CH3] + CN(C)CC([O])=S", "bond_dissociation_enthalpy_kcal_per_mol": 62.6}
{"substituent": "4-cyanophenyl", "molecule": "COC(=S)Cc1ccc(C#N)cc1", "product": "[CH3] + N#Cc1ccc(CC([O])=S)cc1", "bond_dissociation_enthalpy_kcal_per_mol": 63.9}
{"substituent": "mercapto", "molecule": "COC(=S)CS", "product": "[CH3] + [O]C(=S)CS", "bond_dissociation_enthalpy_kcal_per_mol": 64.0}
{"substituent": "methyl", "molecule": "CCC(=S)OC", "product": "CCC([O])=S + [CH3]", "bond_dissociation_enthalpy_kcal_per_mol": 63.0}
{"substituent": "cyclobutyl", "molecule": "COC(=S)CC1CCC1", "product": "[CH3] + [O]C(=S)CC1CCC1", "bond_dissociation_enthalpy_kcal_per_mol": 63.0}
{"substituent": "methylsulfinyl", "molecule": "COC(=S)CS(C)=O", "product": "[CH3] + CS(=O)CC([O])=S", "bond_dissociation_enthalpy_kcal_per_mol": 62.0}
{"substituent": "4-(trifluoromethyl)phenyl", "molecule": "COC(=S)Cc1ccc(C(F)(F)F)cc1", "product": "[CH3] + [O]C(=S)Cc1ccc(C(F)(F)F)cc1", "bond_dissociation_enthalpy_kcal_per_mol": 63.7}
{"substituent": "2-furyl", "molecule": "COC(=S)Cc1ccco1", "product": "[CH3] + [O]C(=S)Cc1ccco1", "bond_dissociation_enthalpy_kcal_per_mol": 60.4}
{"substituent": "2-oxopropyl", "molecule": "COC(=S)CCC(C)=O", "product": "[CH3] + CC(=O)CCC([O])=S", "bond_dissociation_enthalpy_kcal_per_mol": 63.3}

**Deprotonation enthalpy**

{"substituent": "trifluoromethyl", "molecule": "FC(F)(F)c1ccc(S)[nH]1", "product": "FC(F)(F)c1ccc(S)[n-]1", "deprotonation_enthalpy_kcal_per_mol": 336.3}
{"substituent": "chloro", "molecule": "Sc1ccc(Cl)[nH]1", "product": "Sc1ccc(Cl)[n-]1", "deprotonation_enthalpy_kcal_per_mol": 340.3}
{"substituent": "cyclopropyl", "molecule": "Sc1ccc(C2CC2)[nH]1", "product": "Sc1ccc(C2CC2)[n-]1", "deprotonation_enthalpy_kcal_per_mol": 348.9}
{"substituent": "nitro", "molecule": "O=[N+]([O-])c1ccc(S)[nH]1", "product": "O=[N+]([O-])c1ccc(S)[n-]1", "deprotonation_enthalpy_kcal_per_mol": 330.3}
{"substituent": "tert-butyl", "molecule": "CC(C)(C)c1ccc(S)[nH]1", "product": "CC(C)(C)c1ccc(S)[n-]1", "deprotonation_enthalpy_kcal_per_mol": 348.0}
{"substituent": "mercapto", "molecule": "Sc1ccc(S)[nH]1", "product": "Sc1ccc(S)[n-]1", "deprotonation_enthalpy_kcal_per_mol": 344.1}
{"substituent": "amino", "molecule": "Nc1ccc(S)[nH]1", "product": "Nc1ccc(S)[n-]1", "deprotonation_enthalpy_kcal_per_mol": 349.7}
{"substituent": "hydroxy", "molecule": "Oc1ccc(S)[nH]1", "product": "Oc1ccc(S)[n-]1", "deprotonation_enthalpy_kcal_per_mol": 344.8}
{"substituent": "phenyl", "molecule": "Sc1ccc(-c2ccccc2)[nH]1", "product": "Sc1ccc(-c2ccccc2)[n-]1", "deprotonation_enthalpy_kcal_per_mol": 342.5}
{"substituent": "ethynyl", "molecule": "C#Cc1ccc(S)[nH]1", "product": "C#Cc1ccc(S)[n-]1", "deprotonation_enthalpy_kcal_per_mol": 343.4}
{"substituent": "ethyl", "molecule": "CCc1ccc(S)[nH]1", "product": "CCc1ccc(S)[n-]1", "deprotonation_enthalpy_kcal_per_mol": 350.5}
{"substituent": "acetamido", "molecule": "CC(=O)Nc1ccc(S)[nH]1", "product": "CC(=O)Nc1ccc(S)[n-]1", "deprotonation_enthalpy_kcal_per_mol": 344.2}

{"substituent": "nitro", "molecule": "CC(CO)[N+](=O)[O-]", "product": "C[C-](CO)[N+](=O)[O-]", "deprotonation_enthalpy_kcal_per_mol": 347.7}
{"substituent": "cyano", "molecule": "CC(C#N)CO", "product": "C[C-](C#N)CO", "deprotonation_enthalpy_kcal_per_mol": 366.9}
{"substituent": "carboxy", "molecule": "CC(CO)C(=O)O", "product": "C[C-](CO)C(=O)O", "deprotonation_enthalpy_kcal_per_mol": 362.4}
{"substituent": "formyl", "molecule": "CC(C=O)CO", "product": "C[C-](C=O)CO", "deprotonation_enthalpy_kcal_per_mol": 355.3}
{"substituent": "acetyl", "molecule": "CC(=O)C(C)CO", "product": "CC(=O)[C-](C)CO", "deprotonation_enthalpy_kcal_per_mol": 360.1}
{"substituent": "carbamoyl", "molecule": "CC(CO)C(N)=O", "product": "C[C-](CO)C(N)=O", "deprotonation_enthalpy_kcal_per_mol": 368.7}
{"substituent": "methoxycarbonyl", "molecule": "COC(=O)C(C)CO", "product": "COC(=O)[C-](C)CO", "deprotonation_enthalpy_kcal_per_mol": 365.9}
{"substituent": "methylsulfonyl", "molecule": "CC(CO)S(C)(=O)=O", "product": "C[C-](CO)S(C)(=O)=O", "deprotonation_enthalpy_kcal_per_mol": 364.5}